## Proton affinities of ONC1CCCC1 (computed, isolated molecules, 298.15 K, ±0.019 eV)

ion formed,atom,proton affinity (eV)
O[NH2+]C1CCCC1,N,9.213
[OH2+]NC1CCCC1,O,7.983